# Calculated geometry (gas phase, Å, at the energy minimum)

21
C6H12N2O
H -0.160 -3.380 1.592
C 0.384 -2.515 1.225
H 2.055 1.788 0.251
C 0.010 -0.036 0.628
H -2.139 -0.497 -1.017
C -0.578 -1.391 0.963
H -1.701 1.313 0.447
O -1.780 -1.536 1.044
C -0.909 0.891 -0.177
N -1.416 0.141 -1.325
H 2.055 1.334 -1.449
H -0.143 2.251 -1.685
C 1.475 1.295 -0.530
H 1.040 -0.618 -0.979
H 0.015 2.855 -0.041
C 0.079 1.961 -0.659
N 1.259 -0.104 -0.131
H 0.235 0.441 1.591
H -1.835 0.773 -1.993
H 0.912 -2.766 0.305
H 1.144 -2.200 1.938
SMILES: CC(=O)[C@H]1NCC[C@H]1N